Conformers of CC#C/C(Cc1ccc([N+](=O)[O-])cc1)=N/C (computed, gas phase, atoms numbered as in the SMILES, hydrogens last, from a machine-learned potential, ±0.1 kcal/mol):

conformer	shape	energy above the lowest (kcal/mol)
1	C3-C4-C5-C6 -8°; C4-C5-C6-C7 -87°; C8-C9-N10-O11 180°	0.00
2	C3-C4-C5-C6 -104°; C4-C5-C6-C7 53°; C8-C9-N10-O11 180°	0.03
3	C3-C4-C5-C6 -58°; C4-C5-C6-C7 120°; C8-C9-N10-O11 179°	0.08
4	C3-C4-C5-C6 -35°; C4-C5-C6-C7 -70°; C8-C9-N10-O11 0°	0.17